Reaction enthalpies from bond strengths (computed, gas phase, 298.15 K, bond dissociation enthalpies in kJ/mol, machine-learned potential, ±2 kJ/mol):

C#Cc1cnc[nH]1 + hydrogen fluoride, F → C#Cc1cnc(F)[nH]1 + hydrogen, [H][H]: ΔH 83.6 kJ/mol
  broken: C-H in C#Cc1cnc[nH]1 488.7, F-H in hydrogen fluoride, F 570.3
  formed: C-F in C#Cc1cnc(F)[nH]1 540.0, H-H in hydrogen, [H][H] 435.4

CC(=O)Cc1cnc[nH]1 + water, O → Oc1cnc[nH]1 + acetone, CC(C)=O: ΔH 59.7 kJ/mol
  broken: C-C in CC(=O)Cc1cnc[nH]1 447.4, O-H in water, O 496.4
  formed: C-O in Oc1cnc[nH]1 480.9, C-H in acetone, CC(C)=O 403.2

CC(=O)Nc1cnc[nH]1 + water, O → acetic acid, CC(=O)O + Nc1cnc[nH]1: ΔH 24.0 kJ/mol
  broken: C-N in CC(=O)Nc1cnc[nH]1 320.4, O-H in water, O 496.4
  formed: C-O in acetic acid, CC(=O)O 457.5, N-H in Nc1cnc[nH]1 335.3